Calculated positions (bohr), molecules relaxed and distorted. Atoms in the order of the SMILES, hydrogens last

C=CC[C@@H]1C[C@H]1Cc1ccccc1:

Relaxed:
Positions:
C1 5.438 -3.564 1.980
C2 3.138 -2.583 2.271
C3 2.454 -0.666 4.239
C4 1.407 1.706 3.057
C5 -0.336 3.408 4.527
C6 -1.343 1.838 2.381
C7 -2.159 3.064 -0.063
C8 -2.112 1.205 -2.215
C9 -4.297 -0.095 -2.913
C10 -4.242 -1.903 -4.819
C11 -1.990 -2.439 -6.061
C12 0.201 -1.151 -5.384
C13 0.136 0.653 -3.477
H14 6.976 -3.034 3.219
H15 5.841 -4.922 0.509
H16 1.637 -3.133 0.986
H17 1.018 -1.450 5.504
H18 4.108 -0.235 5.395
H19 2.680 2.648 1.761
H20 -0.821 2.851 6.430
H21 -0.179 5.422 4.233
H22 -2.450 0.200 2.919
H23 -4.061 3.839 0.141
H24 -0.902 4.651 -0.469
H25 -6.056 0.320 -1.954
H26 -5.956 -2.886 -5.338
H27 -1.942 -3.840 -7.545
H28 1.961 -1.552 -6.344
H29 1.850 1.641 -2.959

0.2174 hartree higher:
Positions:
C1 5.322 -3.649 2.262
C2 3.278 -2.548 2.255
C3 2.589 -0.664 4.416
C4 1.438 1.994 3.193
C5 -0.217 3.267 4.637
C6 -1.453 1.494 2.218
C7 -1.943 3.052 -0.157
C8 -2.234 1.303 -2.468
C9 -4.411 -0.208 -2.985
C10 -4.360 -1.859 -4.733
C11 -2.119 -2.402 -6.081
C12 0.071 -1.367 -5.359
C13 0.247 0.713 -3.381
H14 7.008 -2.991 3.342
H15 5.723 -5.160 0.403
H16 1.384 -2.883 1.235
H17 0.948 -1.497 5.483
H18 4.089 -0.297 5.389
H19 2.760 2.577 1.701
H20 -1.020 2.789 6.449
H21 -0.491 5.178 4.192
H22 -2.389 0.102 2.955
H23 -4.209 3.864 -0.176
H24 -0.936 4.689 -0.370
H25 -6.091 0.172 -1.993
H26 -5.941 -2.889 -5.222
H27 -2.160 -3.582 -7.624
H28 2.098 -1.400 -6.232
H29 2.066 1.631 -3.238

C#C[C@@H](CN)CCC:

Relaxed:
Positions:
C1 -2.748 -4.167 1.795
C2 -1.651 -2.688 0.451
C3 -0.421 -0.851 -1.214
C4 -2.253 -0.043 -3.323
N5 -3.251 -2.057 -4.896
C6 0.534 1.442 0.265
C7 2.564 0.811 2.201
C8 3.476 3.143 3.613
H9 -3.683 -5.477 2.993
H10 1.200 -1.783 -2.103
H11 -1.274 1.306 -4.536
H12 -3.840 0.955 -2.463
H13 -4.126 -3.362 -3.802
H14 -1.829 -2.963 -5.797
H15 1.282 2.811 -1.090
H16 -1.069 2.343 1.207
H17 1.821 -0.574 3.536
H18 4.154 -0.093 1.240
H19 4.947 2.677 4.972
H20 4.239 4.545 2.310
H21 1.925 4.027 4.640

0.0527 hartree higher:
Positions:
C1 -2.648 -4.289 1.683
C2 -1.629 -2.675 0.451
C3 -0.523 -0.845 -1.215
C4 -2.306 0.067 -3.248
N5 -3.351 -2.030 -4.995
C6 0.475 1.267 0.247
C7 2.522 0.929 2.063
C8 3.385 3.070 3.445
H9 -3.553 -5.620 3.032
H10 1.188 -1.877 -2.174
H11 -1.194 1.276 -4.346
H12 -3.976 0.997 -2.446
H13 -4.170 -3.357 -3.771
H14 -1.851 -2.949 -5.824
H15 1.346 2.837 -1.103
H16 -1.053 2.385 1.144
H17 1.759 -0.678 3.650
H18 4.111 -0.003 1.141
H19 4.999 2.713 4.886
H20 4.240 4.548 2.341
H21 1.826 4.143 4.578

O=C(O)Cc1ccc(C2CC2)cc1:

0.0703 hartree higher:
Positions:
O1 2.011 -6.041 -5.144
C2 1.570 -3.877 -5.811
O3 3.316 -2.163 -6.943
C4 -0.877 -2.538 -5.348
C5 -0.773 -1.093 -2.885
C6 -0.045 1.568 -2.713
C7 0.019 2.753 -0.521
C8 -0.399 1.723 1.787
C9 -0.089 3.062 4.135
C10 1.136 1.728 6.453
C11 -1.806 2.301 6.477
C12 -0.849 -0.898 1.690
C13 -1.063 -2.316 -0.468
H14 4.815 -3.305 -7.066
H15 -1.439 -1.391 -6.912
H16 -2.356 -3.774 -5.400
H17 0.057 2.512 -4.641
H18 0.429 4.814 -0.505
H19 0.389 5.074 3.824
H20 1.601 0.050 6.285
H21 2.228 3.024 7.663
H22 -2.338 3.995 7.560
H23 -3.042 0.753 6.029
H24 -0.919 -2.003 3.475
H25 -1.308 -4.344 -0.541

Relaxed:
Positions:
O1 2.012 -5.976 -5.276
C2 1.537 -3.823 -5.829
O3 3.234 -2.277 -6.940
C4 -0.926 -2.490 -5.318
C5 -0.746 -1.036 -2.867
C6 -0.231 1.539 -2.853
C7 -0.011 2.847 -0.584
C8 -0.292 1.617 1.728
C9 -0.054 3.062 4.117
C10 1.077 1.850 6.435
C11 -1.690 2.424 6.362
C12 -0.802 -0.975 1.700
C13 -1.024 -2.282 -0.561
H14 4.776 -3.239 -7.094
H15 -1.338 -1.208 -6.871
H16 -2.390 -3.925 -5.202
H17 0.006 2.533 -4.625
H18 0.385 4.854 -0.608
H19 0.364 5.045 3.855
H20 1.659 -0.098 6.263
H21 2.270 3.006 7.618
H22 -2.386 3.969 7.497
H23 -2.989 0.865 6.136
H24 -1.034 -1.993 3.460
H25 -1.407 -4.292 -0.544

O=C(O)c1ccc(C(F)(F)F)[nH]1:

0.0663 hartree higher:
Positions:
O1 -3.872 3.946 1.669
C2 -3.398 2.980 -0.345
O3 -4.636 3.528 -2.492
C4 -1.423 1.098 -0.706
C5 -0.592 -0.240 -2.789
C6 1.393 -1.815 -1.968
C7 2.039 -1.725 0.435
C8 3.512 -2.513 2.402
F9 3.186 -1.541 4.717
F10 5.911 -2.097 1.734
F11 3.231 -5.014 2.581
N12 -0.010 0.387 1.330
H13 -5.894 4.772 -2.049
H14 -1.350 -0.084 -4.667
H15 2.483 -3.120 -3.081
H16 -0.242 1.088 3.082

Relaxed:
Positions:
O1 -3.872 3.946 1.669
C2 -3.398 2.980 -0.345
O3 -4.636 3.528 -2.492
C4 -1.423 1.098 -0.706
C5 -0.592 -0.240 -2.789
C6 1.393 -1.815 -1.968
C7 1.697 -1.373 0.585
C8 3.512 -2.513 2.402
F9 3.186 -1.541 4.717
F10 5.911 -2.097 1.734
F11 3.231 -5.014 2.581
N12 -0.010 0.387 1.330
H13 -5.894 4.772 -2.049
H14 -1.350 -0.084 -4.667
H15 2.483 -3.120 -3.081
H16 -0.242 1.088 3.082

COC(=O)C(=O)C(=O)CCl:

Relaxed:
Positions:
C1 -0.348 -4.939 -3.314
O2 0.979 -3.079 -1.841
C3 -0.400 -1.084 -1.224
O4 -2.571 -0.709 -1.776
C5 1.117 0.876 0.242
O6 3.194 1.567 -0.369
C7 -0.165 1.904 2.621
O8 -1.420 0.492 3.894
C9 0.416 4.598 3.327
Cl10 -0.809 6.590 0.913
H11 -2.051 -5.527 -2.330
H12 -0.850 -4.151 -5.142
H13 0.959 -6.498 -3.522
H14 2.445 4.902 3.417
H15 -0.498 5.058 5.101

0.0501 hartree higher:
Positions:
C1 -0.307 -4.934 -3.248
O2 1.025 -2.934 -1.873
C3 -0.353 -1.083 -1.165
O4 -2.403 -0.593 -1.773
C5 1.022 0.811 0.100
O6 3.288 1.605 -0.358
C7 -0.100 1.864 2.640
O8 -1.622 0.486 3.851
C9 0.416 4.717 3.390
Cl10 -0.760 6.571 0.937
H11 -2.091 -5.418 -2.399
H12 -0.847 -4.150 -5.135
H13 0.947 -6.604 -3.557
H14 2.442 4.960 3.450
H15 -0.503 4.901 5.016

FC(F)CCCc1ccncc1:

0.2227 hartree higher:
Positions:
F1 -6.936 2.831 1.856
C2 -5.541 0.496 2.151
F3 -7.328 -1.818 1.823
C4 -3.410 0.475 0.214
C5 -1.897 2.615 1.158
C6 0.449 2.761 -1.209
C7 2.189 0.300 -1.323
C8 2.277 -1.593 -2.705
C9 3.630 -4.085 -2.648
N10 5.402 -4.287 -0.797
C11 5.550 -2.392 1.089
C12 3.895 -0.084 0.913
H13 -5.116 0.328 4.310
H14 -2.566 -1.473 0.179
H15 -4.048 0.650 -1.682
H16 -0.732 2.122 2.506
H17 -2.468 4.437 0.674
H18 1.855 4.328 -0.704
H19 -0.130 2.779 -3.050
H20 0.505 -1.509 -4.340
H21 3.248 -5.287 -4.018
H22 6.563 -2.683 2.482
H23 4.150 1.300 2.375

Relaxed:
Positions:
F1 -6.860 2.641 2.036
C2 -5.517 0.447 2.186
F3 -7.158 -1.463 1.680
C4 -3.409 0.452 0.289
C5 -1.521 2.569 0.763
C6 0.636 2.570 -1.164
C7 2.224 0.221 -1.020
C8 2.028 -1.708 -2.795
C9 3.495 -3.872 -2.517
N10 5.116 -4.236 -0.623
C11 5.301 -2.375 1.076
C12 3.918 -0.150 0.962
H13 -4.890 0.240 4.137
H14 -2.484 -1.387 0.381
H15 -4.259 0.636 -1.583
H16 -0.731 2.382 2.663
H17 -2.494 4.384 0.688
H18 1.832 4.217 -0.830
H19 -0.145 2.759 -3.064
H20 0.752 -1.536 -4.382
H21 3.360 -5.385 -3.887
H22 6.630 -2.684 2.602
H23 4.173 1.282 2.400